**Bond dissociation enthalpy by substituent, calculated (isolated molecules, 298.15 K, ±0.5 kcal/mol)**

{"substituent": "H", "molecule": "O=C(NCCO)c1ccccc1", "product": "[NH]C(=O)c1ccccc1 + [CH2]CO", "bond_dissociation_enthalpy_kcal_per_mol": 96.7}
{"substituent": "acetyl", "molecule": "CC(=O)C(CO)NC(=O)c1ccccc1", "product": "CC(=O)[CH]CO + [NH]C(=O)c1ccccc1", "bond_dissociation_enthalpy_kcal_per_mol": 90.2}
{"substituent": "dimethylamino", "molecule": "CN(C)C(CO)NC(=O)c1ccccc1", "product": "CN(C)[CH]CO + [NH]C(=O)c1ccccc1", "bond_dissociation_enthalpy_kcal_per_mol": 90.3}
{"substituent": "trifluoromethyl", "molecule": "O=C(NC(CO)C(F)(F)F)c1ccccc1", "product": "[NH]C(=O)c1ccccc1 + OC[CH]C(F)(F)F", "bond_dissociation_enthalpy_kcal_per_mol": 97.1}
{"substituent": "ethyl", "molecule": "CCC(CO)NC(=O)c1ccccc1", "product": "CC[CH]CO + [NH]C(=O)c1ccccc1", "bond_dissociation_enthalpy_kcal_per_mol": 96.9}
{"substituent": "nitro", "molecule": "O=C(NC(CO)[N+](=O)[O-])c1ccccc1", "product": "[NH]C(=O)c1ccccc1 + O=[N+]([O-])[CH]CO", "bond_dissociation_enthalpy_kcal_per_mol": 95.5}
{"substituent": "carbamoyl", "molecule": "NC(=O)C(CO)NC(=O)c1ccccc1", "product": "NC(=O)[CH]CO + [NH]C(=O)c1ccccc1", "bond_dissociation_enthalpy_kcal_per_mol": 96.1}
{"substituent": "tert-butyl", "molecule": "CC(C)(C)C(CO)NC(=O)c1ccccc1", "product": "CC(C)(C)[CH]CO + [NH]C(=O)c1ccccc1", "bond_dissociation_enthalpy_kcal_per_mol": 96.1}
{"substituent": "isopropyl", "molecule": "CC(C)C(CO)NC(=O)c1ccccc1", "product": "CC(C)[CH]CO + [NH]C(=O)c1ccccc1", "bond_dissociation_enthalpy_kcal_per_mol": 97.2}
{"substituent": "hydroxy", "molecule": "O=C(NC(O)CO)c1ccccc1", "product": "[NH]C(=O)c1ccccc1 + O[CH]CO", "bond_dissociation_enthalpy_kcal_per_mol": 98.4}
{"substituent": "phenyl", "molecule": "O=C(NC(CO)c1ccccc1)c1ccccc1", "product": "[NH]C(=O)c1ccccc1 + OC[CH]c1ccccc1", "bond_dissociation_enthalpy_kcal_per_mol": 85.9}
{"substituent": "ethynyl", "molecule": "C#CC(CO)NC(=O)c1ccccc1", "product": "C#C[CH]CO + [NH]C(=O)c1ccccc1", "bond_dissociation_enthalpy_kcal_per_mol": 84.3}